# Proton affinities, computed (gas phase, 298.15 K, ±0.6 kcal/mol)

## CCc1cccc(NC(=O)CNC(C)=O)c1

| ion formed | atom | proton affinity (kcal/mol) |
| --- | --- | --- |
| CCc1cccc(NC(=[OH+])CNC(C)=O)c1 | O | 221.9 |
| CCc1cccc(NC(=O)CNC(C)=[OH+])c1 | O | 221.6 |

## CCc1cccc(NC(=O)COC(C)=O)c1

| ion formed | atom | proton affinity (kcal/mol) |
| --- | --- | --- |
| CCc1cccc(NC(=[OH+])COC(C)=O)c1 | O | 216.9 |

## CCc1cccc(NC(=O)COC)c1

| ion formed | atom | proton affinity (kcal/mol) |
| --- | --- | --- |
| CCc1cccc(NC(=[OH+])COC)c1 | O | 214.9 |

## CCc1cccc(NC(=O)CS(C)(=O)=O)c1

| ion formed | atom | proton affinity (kcal/mol) |
| --- | --- | --- |
| CCc1cccc(NC(=[OH+])CS(C)(=O)=O)c1 | O | 210.3 |

## CCc1cccc(NC(=O)CS)c1

| ion formed | atom | proton affinity (kcal/mol) |
| --- | --- | --- |
| CCc1cccc(NC(=[OH+])CS)c1 | O | 213.0 |
| CCc1cccc(NC(=O)C[SH2+])c1 | S | 192.3 |

## CCc1cccc(NC(=O)CSC)c1

| ion formed | atom | proton affinity (kcal/mol) |
| --- | --- | --- |
| CCc1cccc(NC(=[OH+])CSC)c1 | O | 215.7 |
| CCc1cccc(NC(=O)C[SH+]C)c1 | S | 200.9 |

## CCc1cccc(NC(=O)C[N+](=O)[O-])c1

| ion formed | atom | proton affinity (kcal/mol) |
| --- | --- | --- |
| CCc1cccc(NC(=[OH+])C[N+](=O)[O-])c1 | O | 204.1 |

## CN(C)CC(=O)Nc1cccc(C#N)c1

| ion formed | atom | proton affinity (kcal/mol) |
| --- | --- | --- |
| C[NH+](C)CC(=O)Nc1cccc(C#N)c1 | N | 223.6 |
| CN(C)CC(=O)Nc1cccc(C#[NH+])c1 | N | 200.1 |

## CN(C)CC(=O)Nc1cccc(C(C)(C)C)c1

| ion formed | atom | proton affinity (kcal/mol) |
| --- | --- | --- |
| C[NH+](C)CC(=O)Nc1cccc(C(C)(C)C)c1 | N | 230.1 |
| CN(C)CC(=[OH+])Nc1cccc(C(C)(C)C)c1 | O | 222.4 |

## CN(C)CC(=O)Nc1cccc(C(F)(F)F)c1

| ion formed | atom | proton affinity (kcal/mol) |
| --- | --- | --- |
| C[NH+](C)CC(=O)Nc1cccc(C(F)(F)F)c1 | N | 225.3 |

## CN(C)CC(=O)Nc1cccc(CN)c1

| ion formed | atom | proton affinity (kcal/mol) |
| --- | --- | --- |
| C[NH+](C)CC(=O)Nc1cccc(CN)c1 | N | 231.2 |
| CN(C)CC(=O)Nc1cccc(C[NH3+])c1 | N | 226.9 |
| CN(C)CC(=[OH+])Nc1cccc(CN)c1 | O | 223.6 |

## CN(C)CC(=O)Nc1cccc(CO)c1

| ion formed | atom | proton affinity (kcal/mol) |
| --- | --- | --- |
| C[NH+](C)CC(=O)Nc1cccc(CO)c1 | N | 232.4 |
| CN(C)CC(=[OH+])Nc1cccc(CO)c1 | O | 222.6 |
| CN(C)CC(=O)Nc1cccc(C[OH2+])c1 | O | 197.2 |